Calculated enthalpies of homolysis of CC(C)(C)CC=CCl (isolated molecules, 298.15 K, machine-learned potential, ±0.5 kcal/mol)

{"bond": "C-H", "radicals_formed": "CC(C)(C)CC=[C]Cl + hydrogen atom ([H])", "enthalpy_of_homolysis_kcal_per_mol": 109.0}
{"bond": "C-H", "radicals_formed": "CC(C)(C)C[C]=CCl + hydrogen atom ([H])", "enthalpy_of_homolysis_kcal_per_mol": 107.6}
{"bond": "C-C", "radicals_formed": "[CH2]C(C)(C)C + [CH]=CCl", "enthalpy_of_homolysis_kcal_per_mol": 103.2}
{"bond": "C-H", "radicals_formed": "[CH2]C(C)(C)CC=CCl + hydrogen atom ([H])", "enthalpy_of_homolysis_kcal_per_mol": 102.6}
{"bond": "C-Cl", "radicals_formed": "[CH]=CCC(C)(C)C + chlorine atom ([Cl])", "enthalpy_of_homolysis_kcal_per_mol": 96.0}
{"bond": "C-C", "radicals_formed": "methyl radical ([CH3]) + C[C](C)CC=CCl", "enthalpy_of_homolysis_kcal_per_mol": 87.7}
{"bond": "C-H", "radicals_formed": "CC(C)(C)[CH]C=CCl + hydrogen atom ([H])", "enthalpy_of_homolysis_kcal_per_mol": 85.5}
{"bond": "C-C", "radicals_formed": "tert-butyl radical (C[C](C)C) + [CH2]C=CCl", "enthalpy_of_homolysis_kcal_per_mol": 71.5}